Calculated bond lengths and angles (gas phase, atoms numbered as in the SMILES, hydrogens last)

**CN[C@H]1CCCC[C@H]1OC(=O)c1ncno1**

bond,length (Å)
C1-N2,1.457
N2-C3,1.452
C3-C4,1.523
C4-C5,1.525
C5-C6,1.524
C6-C7,1.525
C7-C8,1.517
C8-O9,1.446
O9-C10,1.325
C10=O11,1.201
C10-C12,1.494
C12:N13,1.296
N13:C14,1.371
C14:N15,1.303
N15:O16,1.391
C8-C3,1.530
O16:C12,1.333

angle,value (degrees)
C1-N2-C3,114.1
N2-C3-C4,110.1
N2-C3-C8,110.4
C4-C3-C8,110.5
C3-C4-C5,111.7
C4-C5-C6,110.9
C5-C6-C7,110.6
C6-C7-C8,111.8
C7-C8-O9,107.1
C7-C8-C3,112.0
O9-C8-C3,107.6
C8-O9-C10,116.7
O9-C10-O11,127.9
O9-C10-C12,109.9

**C#CC[C@](N)(C#N)CC(N)=O**

bond,length (Å)
C1#C2,1.205
C2-C3,1.459
C3-C4,1.540
C4-N5,1.452
C4-C6,1.487
C6#N7,1.157
C4-C8,1.535
C8-C9,1.516
C9-N10,1.354
C9=O11,1.219

angle,value (degrees)
C1-C2-C3,178.6
C2-C3-C4,113.8
C3-C4-N5,107.6
C3-C4-C6,108.8
C3-C4-C8,110.0
N5-C4-C6,112.7
N5-C4-C8,109.2
C6-C4-C8,108.5
C4-C6-N7,178.5
C4-C8-C9,111.7
C8-C9-N10,115.7
C8-C9-O11,121.8
N10-C9-O11,122.5